Proton affinities, calculated (gas phase, 298.15 K, ±0.5 kcal/mol)

CC1CCNCC1:

{"ion_formed": "CC1CC[NH2+]CC1", "atom": "N", "proton_affinity_kcal_per_mol": 228.4}

C#CC(C=C)OC(C)=N:

{"ion_formed": "C#CC(C=C)OC(C)=[NH2+]", "atom": "N", "proton_affinity_kcal_per_mol": 227.3}
{"ion_formed": "C#CC(C=C)[OH+]C(C)=N", "atom": "O", "proton_affinity_kcal_per_mol": 187.3}